**Conformers of O=CC[C@@H](C=O)CCO (computed, gas phase, atoms numbered as in the SMILES, hydrogens last, machine-learned potential, ±0.1 kcal/mol)**

conformer,shape,relative energy (kcal/mol)
1,O1-C2-C3-C4 -5°; C2-C3-C4-C5 165°; C3-C4-C5-O6 -16°; C3-C4-C7-C8 -55°; C4-C7-C8-O9 -55°,0.00
2,O1-C2-C3-C4 8°; C2-C3-C4-C5 137°; C3-C4-C5-O6 -3°; C3-C4-C7-C8 80°; C4-C7-C8-O9 -65°; hydrogen bond O9-H···O1 2.03 Å,0.19
3,O1-C2-C3-C4 -98°; C2-C3-C4-C5 -71°; C3-C4-C5-O6 4°; C3-C4-C7-C8 59°; C4-C7-C8-O9 55°,0.82
4,O1-C2-C3-C4 -2°; C2-C3-C4-C5 66°; C3-C4-C5-O6 94°; C3-C4-C7-C8 175°; C4-C7-C8-O9 -57°,1.11
5,O1-C2-C3-C4 -18°; C2-C3-C4-C5 168°; C3-C4-C5-O6 129°; C3-C4-C7-C8 -51°; C4-C7-C8-O9 76°,1.14

19
O=CC[C@@H](C=O)CCO conformer 1, 0.00 kcal/mol
O -2.456 -0.209 1.494
C -1.423 0.198 1.972
C -0.285 0.771 1.184
C -0.463 0.699 -0.321
C 0.532 1.600 -1.019
O 1.150 2.481 -0.474
C -0.460 -0.717 -0.907
C 0.764 -1.529 -0.550
O 1.901 -0.782 -0.962
H -1.275 0.177 3.066
H 0.641 0.287 1.505
H -0.167 1.814 1.493
H -1.442 1.126 -0.568
H 0.628 1.435 -2.106
H -0.521 -0.641 -1.995
H -1.350 -1.245 -0.568
H 0.801 -1.724 0.525
H 0.725 -2.493 -1.063
H 2.698 -1.249 -0.707

19
O=CC[C@@H](C=O)CCO conformer 2, 0.19 kcal/mol
O -1.497 -1.204 1.601
C -0.323 -1.502 1.623
C 0.774 -0.738 0.950
C 0.372 0.598 0.340
C 1.404 1.663 0.648
O 2.390 1.508 1.323
C 0.127 0.590 -1.176
C -1.233 0.067 -1.608
O -1.434 -1.300 -1.305
H 0.005 -2.401 2.171
H 1.562 -0.584 1.693
H 1.208 -1.408 0.202
H -0.550 0.948 0.822
H 1.189 2.647 0.193
H 0.910 0.008 -1.666
H 0.209 1.615 -1.552
H -2.021 0.680 -1.159
H -1.317 0.163 -2.690
H -1.775 -1.350 -0.409

19
O=CC[C@@H](C=O)CCO conformer 3, 0.82 kcal/mol
O 1.276 -1.364 -1.924
C 0.441 -0.495 -2.049
C 0.409 0.739 -1.186
C -0.589 0.617 -0.029
C -2.016 0.666 -0.501
O -2.356 0.715 -1.659
C -0.398 -0.631 0.843
C 0.980 -0.704 1.467
O 1.190 0.506 2.186
H -0.357 -0.588 -2.801
H 0.121 1.591 -1.803
H 1.407 0.904 -0.786
H -0.454 1.481 0.629
H -2.774 0.647 0.303
H -0.556 -1.537 0.254
H -1.146 -0.622 1.639
H 1.737 -0.835 0.692
H 1.025 -1.565 2.138
H 2.060 0.476 2.585

19
O=CC[C@@H](C=O)CCO conformer 4, 1.11 kcal/mol
O -0.620 2.915 1.060
C 0.524 2.542 1.155
C 1.020 1.202 0.695
C -0.055 0.282 0.112
C -0.570 0.887 -1.178
O -0.133 0.590 -2.266
C 0.513 -1.116 -0.105
C -0.520 -2.117 -0.576
O -1.575 -2.136 0.380
H 1.288 3.198 1.607
H 1.499 0.722 1.554
H 1.823 1.372 -0.031
H -0.889 0.242 0.813
H -1.359 1.647 -1.076
H 0.939 -1.469 0.837
H 1.316 -1.075 -0.842
H -0.896 -1.835 -1.561
H -0.056 -3.104 -0.656
H -2.249 -2.746 0.077